Bonds broken and formed, calculated (isolated molecules, 298.15 K, bond dissociation enthalpies in kcal/mol, ±0.5 kcal/mol)

C=CCCCCC(N)=O + ClCl (chlorine) → C=CCCl + NC(=O)CCCCl; broken C-C in C=CCCCCC(N)=O 75.0, Cl-Cl in ClCl (chlorine) 57.8; formed C-Cl in C=CCCl 69.4, C-Cl in NC(=O)CCCCl 86.4; ΔH 132.8 - 155.8 = -23.0 kcal/mol